Bond dissociation enthalpy by substituent, computed (gas phase, 298.15 K, machine-learned potential, ±2 kJ/mol)

substituent: molecule | product | bond dissociation enthalpy (kJ/mol)
nitro: N#Cc1cccc(NC[N+](=O)[O-])c1 | N#Cc1cccc([N]C[N+](=O)[O-])c1 + [H] | 398.1
carbamoyl: N#Cc1cccc(NCC(N)=O)c1 | N#Cc1cccc([N]CC(N)=O)c1 + [H] | 374.0
methoxycarbonyl: COC(=O)CNc1cccc(C#N)c1 | COC(=O)C[N]c1cccc(C#N)c1 + [H] | 389.0
bromo: N#Cc1cccc(NCBr)c1 | N#Cc1cccc([N]CBr)c1 + [H] | 390.4
methyl: CCNc1cccc(C#N)c1 | CC[N]c1cccc(C#N)c1 + [H] | 377.4

cyclopropyl: COc1ccc(CC(=O)CC2CC2)cc1 | COc1ccc([CH]C(=O)CC2CC2)cc1 + [H] | 347.0
hydroxy: COc1ccc(CC(=O)CO)cc1 | COc1ccc([CH]C(=O)CO)cc1 + [H] | 341.0
methyl: CCC(=O)Cc1ccc(OC)cc1 | CCC(=O)[CH]c1ccc(OC)cc1 + [H] | 344.5
acetoxy: COc1ccc(CC(=O)COC(C)=O)cc1 | COc1ccc([CH]C(=O)COC(C)=O)cc1 + [H] | 343.9
hydroxymethyl: COc1ccc(CC(=O)CCO)cc1 | COc1ccc([CH]C(=O)CCO)cc1 + [H] | 344.0

methyl: CCOCOCc1ccco1 | CCO[CH]OCc1ccco1 + [H] | 410.2
carboxy: O=C(O)COCOCc1ccco1 | O=C(O)CO[CH]OCc1ccco1 + [H] | 412.1
allyl: C=CCCOCOCc1ccco1 | C=CCCO[CH]OCc1ccco1 + [H] | 405.0
vinyl: C=CCOCOCc1ccco1 | C=CCO[CH]OCc1ccco1 + [H] | 413.3
2-oxopropyl: CC(=O)CCOCOCc1ccco1 | CC(=O)CCO[CH]OCc1ccco1 + [H] | 409.2